## Calculated isomers (gas phase, 298.15 K)

### C7H11F4NO2S2 (±0.011 eV)

isomer                                          enthalpy above the lowest of these (eV)
C[C@@H]1SCC[C@@H](C(F)(F)F)[C@]1(F)S(N)(=O)=O   0.000
C[C@@H]1SCC[C@@H](C(F)(F)F)[C@@]1(F)S(N)(=O)=O  0.073
C[C@@H]1SCC[C@H](C(F)(F)F)[C@]1(F)S(N)(=O)=O    0.107
C[C@@H]1SCC[C@H](C(F)(F)F)[C@@]1(F)S(N)(=O)=O   0.150

### C15H14 (±0.03 eV)

isomer                               enthalpy above the lowest of these (eV)
Cc1ccc(/C=C/c2ccccc2)cc1             0.000
C/C(=C/c1ccccc1)c1ccccc1             0.113
C=Cc1ccccc1Cc1ccccc1                 0.237
C=Cc1ccc2cccc(C3CC3)c2c1             0.804
C=Cc1cccc2ccc(C3CC3)cc12             0.855
Cc1ccc([C@@H]2C=CC3=CC=C[C@H]32)cc1  1.208

### C11H14FNO4S2 (±0.013 eV)

isomer                                               enthalpy above the lowest of these (eV)
O=S(=O)(c1oncc1F)[C@@H]1CC[C@@H]2[C@@H]1CSC[C@@H]2O  0.000
O=S(=O)(c1oncc1F)[C@@H]1CC[C@@H]2[C@@H]1CSC[C@H]2O   0.075
O=S(=O)(c1oncc1F)[C@@H]1CC[C@H]2[C@@H]1CSC[C@@H]2O   0.089
O=S(=O)(c1oncc1F)[C@@H]1CC[C@H]2[C@@H]1CSC[C@H]2O    0.143

### C13H22S (±0.03 eV)

isomer                                   enthalpy above the lowest of these (eV)
C1CC[C@@]23CCCC[C@H]2SCC[C@H]3C1         0.000
C1CCC23CCCC[C@@H]2CSC[C@H]3C1            0.078
C1CC[C@@H]2[C@H]3CCCC[C@@H]3S[C@@H]2CC1  0.119
C1CC[C@@]23CCSCC[C@H]2CC[C@H]3C1         0.381
C1CC[C@@H]2C[C@@H]3CCC[C@@H]3S[C@H]2CC1  0.390
C1CC[C@@H]2CCS[C@@H]2[C@H]2CCC[C@@H]2C1  0.529
C1CCC[C@@H]2S[C@@H]3CCC[C@@H]3[C@H]2CC1  0.542
C1CC[C@@H]2CCCS[C@@]23CC[C@@H]3CC1       1.246

### C12H21NO4S (±0.012 eV)

isomer                                    enthalpy above the lowest of these (eV)
COC(=O)C1(C(=O)OC)[C@@H](CN)CCC[C@@H]1SC  0.000
COC(=O)C1(C(=O)OC)[C@@H](CN)CCC[C@H]1SC   0.078

### C10H17FN4O2 (±0.012 eV)

isomer                                          enthalpy above the lowest of these (eV)
CN1N[C@@H]2C[C@@](O)(F)NCCC[C@H]2[C@@]1(O)C#N   0.000
CN1N[C@@H]2C[C@@](O)(F)NCCC[C@@H]2[C@@]1(O)C#N  0.002
CN1N[C@@H]2C[C@@](O)(F)NCCC[C@H]2[C@]1(O)C#N    0.015
CN1N[C@@H]2C[C@@](O)(F)NCCC[C@@H]2[C@]1(O)C#N   0.047